**Calculated conformers (gas phase, atoms numbered as in the SMILES, hydrogens last, ±0.004 eV)**

CN(C)[C@@H]1CC[C@H](CCCc2cc3c(cn2)CCCC3)S1:

{"conformer": "1", "shape": "C1-N2-C4-C5 -176°; C6-C7-C8-C9 63°; C7-C8-C9-C10 -179°; C8-C9-C10-C11 61°; C9-C10-C11-C12 -119°", "delta_e_ev": 0.000}
{"conformer": "2", "shape": "C1-N2-C4-C5 65°; C6-C7-C8-C9 65°; C7-C8-C9-C10 67°; C8-C9-C10-C11 -75°; C9-C10-C11-C12 127°", "delta_e_ev": 0.051}
{"conformer": "3", "shape": "C1-N2-C4-C5 63°; C6-C7-C8-C9 -55°; C7-C8-C9-C10 -175°; C8-C9-C10-C11 178°; C9-C10-C11-C12 105°", "delta_e_ev": 0.090}
{"conformer": "4", "shape": "C1-N2-C4-C5 62°; C6-C7-C8-C9 -55°; C7-C8-C9-C10 -178°; C8-C9-C10-C11 -60°; C9-C10-C11-C12 -70°", "delta_e_ev": 0.116}
{"conformer": "5", "shape": "C1-N2-C4-C5 -176°; C6-C7-C8-C9 177°; C7-C8-C9-C10 93°; C8-C9-C10-C11 66°; C9-C10-C11-C12 76°", "delta_e_ev": 0.128}

CO[C@@H]1CCC[C@@H]2CC[C@@H](O[C@@H]3C[C@@H](C)[C@@H](NO)C3)CC[C@@H]21:

{"conformer": "1", "shape": "C1-O2-C3-C4 -172°; C9-C10-O11-C12 -152°; C10-O11-C12-C13 -167°; C14-C16-N17-O18 72°; C16-N17-O18-H48 -127°; O2 on C3 equatorial; C8 on C7 equatorial; C21 on C22 axial", "delta_e_ev": 0.000}
{"conformer": "2", "shape": "C1-O2-C3-C4 -77°; C9-C10-O11-C12 -173°; C10-O11-C12-C13 179°; C14-C16-N17-O18 -59°; C16-N17-O18-H48 -123°; O2 on C3 equatorial; C8 on C7 equatorial; C21 on C22 axial", "delta_e_ev": 0.036}
{"conformer": "3", "shape": "C1-O2-C3-C4 -75°; C9-C10-O11-C12 -164°; C10-O11-C12-C13 -168°; C14-C16-N17-O18 -53°; C16-N17-O18-H48 -125°; O2 on C3 axial; C8 on C7 axial; C21 on C22 equatorial", "delta_e_ev": 0.141}
{"conformer": "4", "shape": "C1-O2-C3-C4 -79°; C9-C10-O11-C12 -69°; C10-O11-C12-C13 -140°; C14-C16-N17-O18 -168°; C16-N17-O18-H48 -124°; O2 on C3 axial; C8 on C7 axial; C21 on C22 equatorial", "delta_e_ev": 0.234}
{"conformer": "5", "shape": "C1-O2-C3-C4 -70°; C9-C10-O11-C12 -58°; C10-O11-C12-C13 -54°; C14-C16-N17-O18 -66°; C16-N17-O18-H48 -122°", "delta_e_ev": 0.240}

CO[C@@H]1CCC[C@@H]2CC[C@@H](O[C@@H]3C[C@H](C)[C@H](NO)C3)CC[C@@H]21:

{"conformer": "1", "shape": "C1-O2-C3-C4 -171°; C9-C10-O11-C12 -162°; C10-O11-C12-C13 -97°; C14-C16-N17-O18 75°; C16-N17-O18-H48 -124°; O2 on C3 equatorial; C8 on C7 equatorial; C21 on C22 axial", "delta_e_ev": 0.000}
{"conformer": "2", "shape": "C1-O2-C3-C4 -74°; C9-C10-O11-C12 -159°; C10-O11-C12-C13 -95°; C14-C16-N17-O18 76°; C16-N17-O18-H48 -126°; O2 on C3 equatorial; C8 on C7 equatorial; C21 on C22 axial", "delta_e_ev": 0.024}
{"conformer": "3", "shape": "C1-O2-C3-C4 -81°; C9-C10-O11-C12 -88°; C10-O11-C12-C13 -80°; C14-C16-N17-O18 55°; C16-N17-O18-H48 127°", "delta_e_ev": 0.054}
{"conformer": "4", "shape": "C1-O2-C3-C4 -75°; C9-C10-O11-C12 -123°; C10-O11-C12-C13 63°; C14-C16-N17-O18 167°; C16-N17-O18-H48 124°; O2 on C3 equatorial; C8 on C7 equatorial; C21 on C22 axial", "delta_e_ev": 0.066}
{"conformer": "5", "shape": "C1-O2-C3-C4 -172°; C9-C10-O11-C12 -85°; C10-O11-C12-C13 -166°; C14-C16-N17-O18 167°; C16-N17-O18-H48 125°; O2 on C3 equatorial; C8 on C7 equatorial; C21 on C22 axial", "delta_e_ev": 0.081}